## Conformers, computed (isolated molecules, atoms numbered as in the SMILES, hydrogens last, ±0.1 kcal/mol)

### CP(C)[C@@H]1C[C@@H]2CC[C@H](C#N)CCC[C@@H]2[C@H]1COc1ccccc1

conformer  shape                                                                                 ΔE (kcal/mol)
1          C1-P2-C4-C5 -155°; C15-C16-C17-O18 68°; C16-C17-O18-C19 178°; C17-O18-C19-C20 2°      0.00
2          C1-P2-C4-C5 -58°; C15-C16-C17-O18 -61°; C16-C17-O18-C19 177°; C17-O18-C19-C20 -178°   0.68
3          C1-P2-C4-C5 -54°; C15-C16-C17-O18 -59°; C16-C17-O18-C19 175°; C17-O18-C19-C20 3°      1.38
4          C1-P2-C4-C5 -35°; C15-C16-C17-O18 -165°; C16-C17-O18-C19 -171°; C17-O18-C19-C20 173°  2.33
5          C1-P2-C4-C5 -70°; C15-C16-C17-O18 56°; C16-C17-O18-C19 179°; C17-O18-C19-C20 -1°      2.53

### CP(C)[C@@H]1C[C@@H]2CC[C@H](C#N)CCC[C@H]2[C@@H]1COc1ccccc1

conformer  shape                                                                                 ΔE (kcal/mol)
1          C1-P2-C4-C5 -157°; C15-C16-C17-O18 165°; C16-C17-O18-C19 172°; C17-O18-C19-C20 -176°  0.00
2          C1-P2-C4-C5 -54°; C15-C16-C17-O18 166°; C16-C17-O18-C19 173°; C17-O18-C19-C20 -177°   0.19
3          C1-P2-C4-C5 -167°; C15-C16-C17-O18 58°; C16-C17-O18-C19 -178°; C17-O18-C19-C20 -2°    0.32
4          C1-P2-C4-C5 -61°; C15-C16-C17-O18 59°; C16-C17-O18-C19 -179°; C17-O18-C19-C20 -180°   0.40
5          C1-P2-C4-C5 -63°; C15-C16-C17-O18 58°; C16-C17-O18-C19 -176°; C17-O18-C19-C20 178°    0.65

### CP(C)[C@@H]1C[C@@H]2CC[C@@H](Oc3nccnn3)[C@@]21[N+](=O)[O-]

conformer  shape                                                                             ΔE (kcal/mol)
1          C1-P2-C4-C5 -172°; C8-C9-O10-C11 -85°; C9-O10-C11-N12 180°; C9-C17-N18-O19 -62°   0.00
2          C1-P2-C4-C5 -76°; C8-C9-O10-C11 -137°; C9-O10-C11-N12 -171°; C9-C17-N18-O19 -58°  0.20
3          C1-P2-C4-C5 -75°; C8-C9-O10-C11 -136°; C9-O10-C11-N12 8°; C9-C17-N18-O19 125°     1.06
4          C1-P2-C4-C5 -172°; C8-C9-O10-C11 -86°; C9-O10-C11-N12 -1°; C9-C17-N18-O19 120°    1.14

### CP(C)[C@@H]1C[C@@H]2CC[C@H](Oc3nccnn3)[C@@]21[N+](=O)[O-]

conformer  shape                                                                          ΔE (kcal/mol)
1          C1-P2-C4-C5 -71°; C8-C9-O10-C11 77°; C9-O10-C11-N12 178°; C9-C17-N18-O19 68°   0.00
2          C1-P2-C4-C5 27°; C8-C9-O10-C11 169°; C9-O10-C11-N12 4°; C9-C17-N18-O19 51°     0.40
3          C1-P2-C4-C5 -70°; C8-C9-O10-C11 82°; C9-O10-C11-N12 175°; C9-C17-N18-O19 -12°  0.56
4          C1-P2-C4-C5 -71°; C8-C9-O10-C11 154°; C9-O10-C11-N12 2°; C9-C17-N18-O19 72°    0.79
5          C1-P2-C4-C5 -71°; C8-C9-O10-C11 79°; C9-O10-C11-N12 -1°; C9-C17-N18-O19 -113°  1.00

### CP(C)[C@@H]1C[C@@H]2CC[C@H](Oc3nccnn3)[C@]21[N+](=O)[O-]

conformer  shape                                                                             ΔE (kcal/mol)
1          C1-P2-C4-C5 -175°; C8-C9-O10-C11 170°; C9-O10-C11-N12 177°; C9-C17-N18-O19 -107°  0.00
2          C1-P2-C4-C5 60°; C8-C9-O10-C11 171°; C9-O10-C11-N12 177°; C9-C17-N18-O19 -115°    1.43
3          C1-P2-C4-C5 32°; C8-C9-O10-C11 179°; C9-O10-C11-N12 -4°; C9-C17-N18-O19 -108°     1.45

### CP(C)[C@@H]1C[C@@H]2CCC[C@H](C(F)F)[C@@H]2C1

conformer  shape                                                                                                 ΔE (kcal/mol)
1          C1-P2-C4-C5 -175°; C9-C10-C11-F12 179°; C5 on C6 equatorial; C11 on C10 equatorial; C15 on C14 axial  0.00
2          C1-P2-C4-C5 -74°; C9-C10-C11-F12 -54°; C5 on C6 equatorial; C11 on C10 equatorial; C15 on C14 axial   0.76
3          C1-P2-C4-C5 -52°; C9-C10-C11-F12 179°; C5 on C6 equatorial; C11 on C10 equatorial; C15 on C14 axial   1.52
4          C1-P2-C4-C5 172°; C9-C10-C11-F12 62°; C5 on C6 equatorial; C11 on C10 equatorial; C15 on C14 axial    1.60
5          C1-P2-C4-C5 51°; C9-C10-C11-F12 -59°; C5 on C6 equatorial; C11 on C10 equatorial; C15 on C14 axial    2.34